Geometry (calculated, gas phase, Å, at the energy minimum):

35
C11H20N2O2
H -3.5532 -1.8098 0.2723
H -0.6421 0.2248 -4.3542
C 0.1406 0.4338 -0.9506
H 0.6956 -0.1989 1.7097
C 1.4051 0.6595 -0.1212
C -0.6145 0.7629 -3.4196
H 3.0620 1.7226 1.7957
H 1.2865 1.7982 -3.9467
N -1.7566 -0.8348 -0.0884
H 0.2123 1.9683 2.8727
C -2.1541 -2.5169 1.6998
H 1.1411 -0.3776 -2.7164
C 0.5384 1.7016 -3.1754
C 2.5329 0.8165 2.0978
H -0.5810 -3.2451 2.7563
O -2.9877 -2.5334 2.5865
H 0.7314 2.8410 1.4303
C 1.1867 0.7267 1.3896
C -2.4904 -2.0266 0.2931
H -2.2607 -2.8093 -0.4294
C -0.4907 -0.8876 -0.5603
H 2.4073 0.8479 3.1798
H -2.1810 0.0627 0.0577
H -0.2348 -2.8825 1.0732
N -0.8745 -2.9232 1.8527
H 3.1639 -0.0375 1.8525
C 0.3020 1.9027 1.7888
O 0.1154 -1.9491 -0.6688
H 2.0982 -0.1531 -0.3499
H -1.5821 1.0489 -3.0321
H -0.5716 1.2449 -0.7705
H 0.3359 2.6082 -2.6227
H 1.8733 1.5890 -0.4589
H -0.7066 1.8202 1.3842
C 0.4529 0.4049 -2.4275
SMILES: CC(C)C[C@H](C(=O)NCC(N)=O)C1CC1

21
C7H9N3O2
H 0.6500 1.3501 -1.6262
N 2.2328 -0.1159 1.5123
O 0.3591 -2.2511 3.5379
C -0.7389 -0.2801 -2.0475
H -1.1127 -1.1471 -1.5024
N 1.9188 0.5229 0.3808
N 1.3279 -1.6064 3.1724
O 2.4115 -1.5481 3.7464
H -2.8750 0.4189 -2.3321
C 0.1445 -0.6930 1.1048
H -0.1742 -0.6181 -2.9128
H -1.6275 1.4233 -3.0919
C -0.0420 0.7098 -1.0808
C 0.6513 0.1821 0.1188
H 3.1392 -0.0283 1.9368
C 1.1995 -0.8462 1.9677
H -1.4127 2.4977 -0.8323
H -0.8265 -1.1448 1.1882
C -1.4125 1.4137 -0.9156
C -1.8505 0.7715 -2.2492
H -1.9620 0.9889 -0.0754
SMILES: O=[N+]([O-])c1cc(C2CCC2)n[nH]1

19
C8H7ClO2S
C -1.0436 0.2437 -0.7274
H 1.7695 -2.3564 0.8125
H 1.7256 -0.3202 -0.7480
C -2.9232 1.3169 -1.8789
H -1.7130 3.0019 -2.4927
C -0.2159 -0.6928 0.0397
S -2.7009 -0.1219 -0.9932
H -3.8911 1.5519 -2.2888
O 0.7838 -0.3500 3.0105
C 1.9386 -1.3326 1.1384
C 1.2454 -0.3355 0.2322
O -0.6779 -1.7237 0.4893
C 1.4586 -1.2113 2.5573
H 3.0174 -1.1711 1.1566
C -1.7750 2.0587 -1.9738
H 0.3033 1.8554 -1.2569
Cl 2.0763 -2.5260 3.5913
H 1.3134 0.6731 0.6401
C -0.6915 1.4398 -1.3083
SMILES: O=C(Cl)CCC(=O)c1cccs1

21
C8H11FS
H 0.4684 -5.5186 -2.5013
H -0.1026 2.2373 3.0487
C -0.1600 3.4700 1.2808
C 0.5314 -4.4335 -2.4990
C -0.1494 -2.1531 -1.1997
C -0.1427 1.0652 0.6046
H 1.5741 -4.1337 -2.5554
S -0.2183 -3.8759 -0.9584
C -0.1689 0.1590 -0.3945
H -0.1998 -1.8105 -2.2282
H -0.0872 0.7064 1.6250
H -0.2272 0.5091 -1.4206
F -1.0924 3.9517 3.3870
C -0.0480 3.2817 2.7522
H -0.0559 -1.6271 0.8342
C -0.1932 2.4911 0.3609
C -0.1182 -1.2678 -0.1873
H -0.2599 2.7833 -0.6814
H 0.8779 3.7120 3.1349
H -0.0194 -4.0463 -3.3531
H -0.2088 4.4999 0.9507
SMILES: CS/C=C/C=C/C=C\CF

21
C8H11FS
C -1.1269 0.2203 0.8867
H 1.0829 0.5941 -0.7721
C -0.1986 -0.6718 0.4729
H -1.9640 3.5524 0.5815
C -2.0530 2.5341 0.9386
H 1.6703 -2.3864 -0.3681
H -3.0687 2.8730 2.7883
C -3.1863 2.2934 1.8721
H -0.2989 -1.6962 0.8136
H 2.7275 -2.9931 -3.0309
S 3.2464 -1.0757 -1.6581
C 1.8056 -1.3712 -0.7272
C 0.9304 -0.4068 -0.3894
C -1.1561 1.6230 0.5237
H -0.3812 1.9717 -0.1465
H 3.5783 -3.4565 -1.5328
H -3.3092 1.2447 2.1295
H 4.4673 -2.6955 -2.8599
C 3.5165 -2.7238 -2.3342
H -1.9098 -0.1500 1.5343
F -4.3726 2.7202 1.2780
SMILES: CS/C=C/C=C\C=C/CF